Geometry, computed (isolated molecules, Å, at the energy minimum)

c1ccc(CCc2nnno2)cc1, C9H9N3O:

Rotational constants (GHz): 1.491, 0.599, 0.511

22
C9H9N3O
C -1.9271 0.3458 2.1749
C -0.6741 -0.0166 2.6581
C 0.2614 -0.5908 1.8055
C -0.0419 -0.8143 0.4627
C 0.9938 -1.3725 -0.4742
C 1.9020 -0.2712 -1.0489
C 1.1031 0.7429 -1.7826
N 0.4971 0.5885 -2.9200
N -0.1382 1.7931 -3.1265
N 0.0684 2.5999 -2.1975
O 0.9065 1.9412 -1.2547
C -1.3028 -0.4523 -0.0111
C -2.2398 0.1263 0.8385
H -2.6551 0.7934 2.8362
H -0.4266 0.1453 3.6977
H 1.2350 -0.8731 2.1872
H 1.6258 -2.0932 0.0445
H 0.5091 -1.8897 -1.3018
H 2.6190 -0.7059 -1.7434
H 2.4477 0.2268 -0.2497
H -1.5510 -0.6259 -1.0508
H -3.2122 0.4024 0.4559

c1ccc(CN[C@H]2C[C@@H]3CCCCC[C@H]3CN2)cc1, C17H26N2:

Rotational constants (GHz): 0.490, 0.319, 0.233

45
C17H26N2
C -2.0157 -3.0221 -1.6955
C -1.9423 -2.7399 -0.3337
C -0.7068 -2.6334 0.2923
C 0.4731 -2.8051 -0.4314
C 1.8118 -2.6950 0.2620
N 1.9175 -1.5272 1.1289
C 2.4883 -0.3466 0.4924
C 1.6047 0.1995 -0.6183
C 0.2669 0.7718 -0.1436
C -0.4620 1.2836 -1.4040
C -1.4090 2.4747 -1.2916
C -2.4412 2.3995 -0.1717
C -1.8956 2.9176 1.1517
C -0.8227 2.0473 1.7889
C 0.4662 1.7727 1.0039
C 1.4517 1.2008 2.0394
N 2.7032 0.6392 1.5417
C 0.3904 -3.0955 -1.7901
C -0.8455 -3.2030 -2.4224
H -2.9768 -3.0982 -2.1840
H -2.8492 -2.5995 0.2384
H -0.6437 -2.3923 1.3451
H 1.9461 -3.5794 0.8873
H 2.6078 -2.7207 -0.4959
H 2.5049 -1.7379 1.9248
H 3.4760 -0.5765 0.0639
H 1.4223 -0.5580 -1.3838
H 2.1722 1.0002 -1.1056
H -0.3138 -0.0527 0.2781
H 0.2931 1.5481 -2.1503
H -1.0093 0.4359 -1.8267
H -0.8317 3.3953 -1.1652
H -1.9169 2.5708 -2.2534
H -2.7958 1.3703 -0.0556
H -3.3117 2.9990 -0.4451
H -2.7141 3.0188 1.8683
H -1.5001 3.9254 0.9920
H -1.2604 1.0742 2.0387
H -0.5441 2.5046 2.7435
H 0.8751 2.7123 0.6089
H 1.7016 1.9777 2.7632
H 0.9378 0.4080 2.5858
H 3.2894 1.3776 1.1732
H 1.3004 -3.2249 -2.3635
H -0.8920 -3.4173 -3.4811

c1ccc(CN[C@H]2C[C@@H]3CCCCC[C@@H]3CN2)cc1, C17H26N2:

Rotational constants (GHz): 0.978, 0.163, 0.157

45
C17H26N2
C 4.9226 -1.8980 -2.6448
C 3.8264 -1.5100 -3.4118
C 2.5364 -1.7338 -2.9487
C 2.3228 -2.3494 -1.7144
C 0.9210 -2.6092 -1.2242
N 0.0985 -1.4070 -1.3150
C 0.4869 -0.3496 -0.4002
C -0.4640 0.8373 -0.5471
C -1.8387 0.5766 0.0746
C -2.7994 1.7515 -0.1515
C -2.3464 3.1046 0.4015
C -2.6792 3.3654 1.8723
C -2.4917 2.1828 2.8280
C -1.3211 1.2464 2.5163
C -1.6965 0.1295 1.5361
C -0.7166 -1.0481 1.5997
N 0.5858 -0.8118 0.9902
C 3.4232 -2.7249 -0.9500
C 4.7185 -2.5052 -1.4124
H 5.9266 -1.7224 -3.0049
H 3.9797 -1.0344 -4.3707
H 1.6806 -1.4224 -3.5326
H 0.9746 -3.0044 -0.2050
H 0.4533 -3.3661 -1.8570
H -0.8737 -1.6499 -1.1855
H 1.4936 -0.0406 -0.6884
H -0.5713 1.0878 -1.6046
H 0.0090 1.6912 -0.0594
H -2.2851 -0.2718 -0.4592
H -2.9350 1.8469 -1.2318
H -3.7818 1.4970 0.2589
H -1.2729 3.2158 0.2461
H -2.8066 3.8981 -0.1900
H -3.7152 3.7029 1.9498
H -2.0644 4.2014 2.2130
H -3.4035 1.5805 2.8472
H -2.3790 2.5815 3.8378
H -0.4619 1.8194 2.1559
H -0.9995 0.7716 3.4473
H -2.6705 -0.2538 1.8635
H -1.1654 -1.9080 1.0929
H -0.5579 -1.3476 2.6367
H 1.1105 -0.1358 1.5312
H 3.2630 -3.1826 0.0177
H 5.5642 -2.8012 -0.8074

c1ccc(CN[C@H]2C[C@H]3CCCCN[C@@H]3C2)cc1, C16H24N2:

Rotational constants (GHz): 1.133, 0.150, 0.148

42
C16H24N2
C -1.7629 5.8109 -1.2516
C -0.7931 6.0234 -0.2802
C -0.2172 4.9394 0.3768
C -0.6062 3.6363 0.0776
C 0.0126 2.4666 0.7937
N 0.4386 1.4383 -0.1490
C 1.1795 0.3600 0.5005
C 0.2587 -0.4763 1.4140
C 0.5882 -1.9321 1.0916
C -0.4499 -2.9348 1.5619
C -0.2472 -4.3502 1.0203
C -0.5271 -4.4457 -0.4815
C 0.6551 -4.1387 -1.4012
N 1.5204 -3.0728 -0.9028
C 0.8423 -1.8815 -0.4165
C 1.7109 -0.6341 -0.5478
C -1.5810 3.4314 -0.9008
C -2.1544 4.5109 -1.5609
H -2.2086 6.6497 -1.7673
H -0.4783 7.0288 -0.0383
H 0.5444 5.1075 1.1276
H 0.8423 2.8256 1.4205
H -0.7186 2.0182 1.4706
H 1.0377 1.8752 -0.8407
H 2.0137 0.7662 1.0898
H -0.7787 -0.2736 1.1330
H 0.3722 -0.2378 2.4712
H 1.5540 -2.1959 1.5377
H -1.4441 -2.5886 1.2576
H -0.4512 -2.9548 2.6546
H -0.9318 -5.0186 1.5452
H 0.7657 -4.6960 1.2383
H -1.3567 -3.7747 -0.7166
H -0.8747 -5.4488 -0.7336
H 1.2756 -5.0313 -1.5001
H 0.2518 -3.9137 -2.3981
H 2.1776 -2.8196 -1.6277
H -0.1123 -1.7052 -0.9360
H 2.7409 -0.9141 -0.3145
H 1.6917 -0.2093 -1.5525
H -1.8739 2.4199 -1.1458
H -2.9060 4.3400 -2.3189

c1ccc(CN[C@H]2C[C@@H]3CCCCN[C@@H]3C2)cc1, C16H24N2:

Rotational constants (GHz): 0.679, 0.240, 0.217

42
C16H24N2
C -3.1635 2.1316 -2.5527
C -2.9534 0.7586 -2.5663
C -1.6702 0.2521 -2.7555
C -0.5843 1.1052 -2.9340
C 0.8195 0.5651 -3.0866
N 1.7041 0.8078 -1.9464
C 1.1849 0.3075 -0.6800
C 1.1180 -1.2154 -0.6244
C 1.1397 -1.5704 0.8812
C -0.2055 -2.1262 1.3379
C -0.3038 -2.4483 2.8292
C -0.7047 -1.2528 3.6839
C 0.2981 -0.1130 3.6708
N 0.5435 0.4099 2.3291
C 1.6161 -0.2757 1.6099
C 2.1226 0.6160 0.4768
C -0.8091 2.4829 -2.9232
C -2.0861 2.9951 -2.7337
H -4.1581 2.5281 -2.4057
H -3.7848 0.0817 -2.4275
H -1.5100 -0.8189 -2.7634
H 1.2923 1.0086 -3.9639
H 0.7739 -0.5114 -3.2565
H 1.8542 1.8068 -1.8617
H 0.1922 0.7158 -0.4475
H 1.9995 -1.6075 -1.1369
H 0.2343 -1.6238 -1.1164
H 1.8896 -2.3452 1.0580
H -0.3832 -3.0376 0.7620
H -0.9963 -1.4225 1.0657
H 0.6502 -2.8556 3.1809
H -1.0452 -3.2361 2.9754
H -1.6639 -0.8712 3.3260
H -0.8487 -1.5727 4.7189
H -0.0901 0.7019 4.2831
H 1.2373 -0.4499 4.1373
H 0.8013 1.3837 2.4083
H 2.4300 -0.5223 2.3056
H 2.1462 1.6724 0.7549
H 3.1329 0.3207 0.1852
H 0.0243 3.1607 -3.0669
H -2.2441 4.0647 -2.7308

c1ccc(CN[C@H]2CC[C@H]3CCCC[C@@H]3C2)cc1, C17H25N:

Rotational constants (GHz): 0.833, 0.185, 0.175

43
C17H25N
C 1.0679 -5.5712 -0.3199
C 0.0103 -5.4516 -1.2116
C -0.8352 -4.3464 -1.1443
C -0.6337 -3.3548 -0.1888
C -1.5309 -2.1511 -0.1211
N -0.7951 -0.9468 -0.4897
C -1.6402 0.2383 -0.6315
C -2.0965 0.7451 0.7369
C -0.9234 1.2452 1.5711
C -0.1540 2.3425 0.8446
C 1.0223 2.8586 1.6659
C 1.7792 3.9603 0.9324
C 2.2435 3.4830 -0.4396
C 1.0695 2.9615 -1.2612
C 0.3202 1.8549 -0.5267
C -0.8543 1.3323 -1.3478
C 0.4363 -3.4805 0.6991
C 1.2799 -4.5813 0.6370
H 1.7234 -6.4293 -0.3667
H -0.1595 -6.2150 -1.9578
H -1.6616 -4.2559 -1.8380
H -1.8991 -2.0304 0.8992
H -2.4102 -2.3139 -0.7621
H -0.3223 -1.1209 -1.3693
H -2.5361 0.0022 -1.2277
H -2.8029 1.5639 0.5720
H -2.6451 -0.0335 1.2687
H -0.2450 0.4130 1.7769
H -1.2811 1.6195 2.5331
H -0.8423 3.1835 0.6721
H 0.6664 3.2179 2.6345
H 1.7009 2.0226 1.8677
H 2.6301 4.2981 1.5261
H 1.1182 4.8235 0.8058
H 2.7508 4.2898 -0.9710
H 2.9739 2.6784 -0.3111
H 0.3749 3.7849 -1.4637
H 1.4154 2.5952 -2.2310
H 1.0152 1.0245 -0.3540
H -1.5348 2.1618 -1.5648
H -0.4986 0.9580 -2.3133
H 0.6024 -2.7048 1.4351
H 2.1012 -4.6708 1.3344